**Deprotonation enthalpies, computed (gas phase, 298.15 K, ±0.02 eV)**

**CN(CNCc1c(C#N)nnc2ccccc12)c1nnon1**

| ion formed | atom | deprotonation enthalpy (eV) |
| --- | --- | --- |
| CN(C[N-]Cc1c(C#N)nnc2ccccc12)c1nnon1 | N | 15.337 |

**O=CCOCCc1ccccc1**

| ion formed | atom | deprotonation enthalpy (eV) |
| --- | --- | --- |
| O=C[CH-]OCCc1ccccc1 | C | 15.448 |

**C#Cc1ccc(CN)nn1**

| ion formed | atom | deprotonation enthalpy (eV) |
| --- | --- | --- |
| [C-]#Cc1ccc(CN)nn1 | C | 15.771 |
| C#Cc1ccc(C[NH-])nn1 | N | 16.492 |